**Geometry, computed (gas phase, Å, at the energy minimum)**

31
C10H18O2S
H -0.085 -0.554 3.052
O 1.743 -1.868 0.248
C 1.335 2.271 -0.434
C -1.409 -0.007 -1.125
C -1.112 0.173 -2.613
H 3.349 2.140 0.010
H 2.442 0.524 0.092
H -2.490 -1.836 -1.478
H -0.791 -2.090 -1.058
H 0.679 -0.175 -0.686
O 0.076 1.807 -0.631
H 2.886 -0.568 2.462
H -2.907 0.672 0.303
C 0.168 -0.591 1.997
H 2.124 -1.538 3.767
C 2.505 -1.546 2.748
H -1.961 -1.652 0.194
H 3.273 -2.308 2.640
H -0.245 -0.420 -2.908
H -3.482 0.529 -1.354
C -1.674 -1.486 -0.845
H -2.445 1.886 -0.900
C -2.630 0.825 -0.741
H -1.966 -0.159 -3.205
C -0.158 0.425 -0.338
S 1.180 -1.997 1.614
H -0.912 1.216 -2.849
H -0.954 1.088 1.580
C -0.330 0.311 1.151
C 2.426 1.590 -0.079
H 1.366 3.336 -0.616
SMILES: C=CO[C@@H](/C=C\[S@](C)=O)C(C)(C)C